## Reaction thermochemistry, computed (isolated molecules, 298.15 K, from a machine-learned potential, ±0.6 kcal/mol)

reaction: type; heat of reaction (kcal/mol); ΔG (kcal/mol)
CC1([Si](C)(C)C)CC1 + chlorine, ClCl ⇌ CC1([Si](C)(C)C)CC1Cl + hydrogen chloride, Cl: chlorination of a saturated carbon; -28.5; -27.6
CC1([Si](C)(C)C)CC1 + hydrogen, [H][H] ⇌ CCC(C)[Si](C)(C)C: opening of the three-membered ring with hydrogen; -32.4; -24.9
CC1([Si](C)(C)C)CC1 + chlorine, ClCl ⇌ C[Si](C)(C)C1(CCl)CC1 + hydrogen chloride, Cl: chlorination of a saturated carbon; -28.9; -28.0
CC1([Si](C)(C)C)CC1 + hydrogen, [H][H] ⇌ CC(C)(C)[Si](C)(C)C: opening of the three-membered ring with hydrogen; -34.4; -25.4
CNc1nnc(OC)o1 + chlorine, ClCl ⇌ CNc1nnc(OCCl)o1 + hydrogen chloride, Cl: chlorination of a saturated carbon; -27.5; -26.8
CNc1nnc(OC)o1 + chlorine, ClCl ⇌ COc1nnc(NCCl)o1 + hydrogen chloride, Cl: chlorination of a saturated carbon; -29.6; -28.9
C#CCOC(=S)CC#CC + hydrogen, [H][H] ⇌ C=CCOC(=S)CC#CC: hydrogenation of the C#C bond to C=C; -43.4; -34.4
C#CCOC(=S)CC#CC + chlorine, ClCl ⇌ C#CC(Cl)OC(=S)CC#CC + hydrogen chloride, Cl: chlorination of a saturated carbon; -25.7; -24.8
C#CCOC(=S)CC#CC + chlorine, ClCl ⇌ C#CCOC(=S)C(Cl)C#CC + hydrogen chloride, Cl: chlorination of a saturated carbon; -24.3; -23.7
C#CCOC(=S)CC#CC + methane, C ⇌ C#CCOC=S + CC#CCC: exchange of groups with methane; 6.3; 4.1
C#CCOC(=S)CC#CC + methane, C ⇌ C#CCOC(C)=S + CC#CC: exchange of groups with methane; -0.7; -2.4
C#CCOC(=S)CC#CC + hydrogen, [H][H] ⇌ C#CCOC(=S)CC=CC: hydrogenation of the C#C bond to C=C; -40.6; -30.9
butane, CCCC + chlorine, ClCl ⇌ CCC(C)Cl + hydrogen chloride, Cl: chlorination of a saturated carbon; -32.2; -31.9
butane, CCCC + methane, C ⇌ ethane, CC + propane, CCC: exchange of groups with methane; 2.7; 2.0
butane, CCCC + chlorine, ClCl ⇌ CCCCCl + hydrogen chloride, Cl: chlorination of a saturated carbon; -28.9; -28.9